# Computed conformers of CS/C=C/C=C/C=C/[Si](C)(C)C (isolated molecules, atoms numbered as in the SMILES, hydrogens last, ±0.004 eV)

conformer: shape, ΔE (eV)
1: C1-S2-C3-C4 158°; C3-C4-C5-C6 -179°; C5-C6-C7-C8 -179°; C7-C8-Si9-C10 3°, 0.000
2: C1-S2-C3-C4 180°; C3-C4-C5-C6 -180°; C5-C6-C7-C8 180°; C7-C8-Si9-C10 -180°, 0.056
3: C1-S2-C3-C4 -148°; C3-C4-C5-C6 26°; C5-C6-C7-C8 180°; C7-C8-Si9-C10 -4°, 0.121
4: C1-S2-C3-C4 -156°; C3-C4-C5-C6 -180°; C5-C6-C7-C8 19°; C7-C8-Si9-C10 118°, 0.135